# Calculated enthalpies of isomers (isolated molecules, 298.15 K, machine-learned potential, ±0.3 kcal/mol)

## C16H26BN3O2S

isomer,ΔH relative to the lowest isomer listed (kcal/mol)
C[C@H](c1csnn1)[C@]1(B(O)O)NCC[C@@H]2CC[C@@H]3CCCC[C@@]321,0.0
C[C@H](c1csnn1)[C@]1(B(O)O)NCC[C@H]2CC[C@H]3CCCC[C@]231,12.2
C[C@H](c1csnn1)[C@]1(B(O)O)NCC[C@@H]2CC[C@@H]3CCCC[C@]321,15.7
C[C@H](c1csnn1)[C@]1(B(O)O)NCC[C@H]2CC[C@@H]3CCCC[C@]321,23.8

## C13H12FNO6S

isomer,ΔH relative to the lowest isomer listed (kcal/mol)
COC(=O)[C@H](S)[C@@](C)(c1ccc2coc(F)c2c1O)[N+](=O)[O-],0.0
COC(=O)[C@H](S)[C@](C)(c1ccc2coc(F)c2c1O)[N+](=O)[O-],0.0

## C8H14O3S

isomer,ΔH relative to the lowest isomer listed (kcal/mol)
CS(=O)(=O)[C@H]1CCC[C@H](C=O)C1,0.0
CS(=O)(=O)[C@H]1CO[C@@H](C2CC2)C1,29.2
C[S@](=O)[C@@H](O)C(=O)CC1CCC1,33.2